Conformers, computed (gas phase, atoms numbered as in the SMILES, hydrogens last, machine-learned potential, ±0.1 kcal/mol):

O=C(CC(=O)N[C@H]1CC[C@H]2CCC[C@H]2CCN1)Nc1cnsc1

conformer	shape	ΔE (kcal/mol)
1	O1-C2-C3-C4 -129°; C2-C3-C4-O5 -76°; C3-C4-N6-C7 -10°; C4-N6-C7-C8 173°; O1-C2-N18-C19 2°; hydrogen bond N18-H···O5 2.09 Å	0.00
2	O1-C2-C3-C4 144°; C2-C3-C4-O5 55°; C3-C4-N6-C7 178°; C4-N6-C7-C8 162°; O1-C2-N18-C19 -1°; hydrogen bond N18-H···O5 1.92 Å	0.85
3	O1-C2-C3-C4 -147°; C2-C3-C4-O5 -50°; C3-C4-N6-C7 174°; C4-N6-C7-C8 169°; O1-C2-N18-C19 1°; hydrogen bond N18-H···O5 1.90 Å	1.51
4	O1-C2-C3-C4 -57°; C2-C3-C4-O5 -148°; C3-C4-N6-C7 176°; C4-N6-C7-C8 167°; O1-C2-N18-C19 -1°; hydrogen bond N6-H···O1 2.03 Å	1.58
5	O1-C2-C3-C4 -147°; C2-C3-C4-O5 -49°; C3-C4-N6-C7 179°; C4-N6-C7-C8 88°; O1-C2-N18-C19 2°; hydrogen bond N18-H···O5 1.89 Å	2.62

O=C(CC(=O)N[C@H]1CC[C@H]2CCC[C@@H]2CCN1)Nc1cnsc1

conformer	shape	ΔE (kcal/mol)
1	O1-C2-C3-C4 145°; C2-C3-C4-O5 54°; C3-C4-N6-C7 -179°; C4-N6-C7-C8 87°; O1-C2-N18-C19 -2°; hydrogen bond N18-H···O5 1.92 Å	0.00
2	O1-C2-C3-C4 -106°; C2-C3-C4-O5 -112°; C3-C4-N6-C7 -162°; C4-N6-C7-C8 66°; O1-C2-N18-C19 8°	3.31
3	O1-C2-C3-C4 -126°; C2-C3-C4-O5 -70°; C3-C4-N6-C7 -2°; C4-N6-C7-C8 164°; O1-C2-N18-C19 3°; hydrogen bond N18-H···O5 2.06 Å	3.68
4	O1-C2-C3-C4 -148°; C2-C3-C4-O5 -49°; C3-C4-N6-C7 177°; C4-N6-C7-C8 92°; O1-C2-N18-C19 1°; hydrogen bond N18-H···O5 1.89 Å	4.72
5	O1-C2-C3-C4 148°; C2-C3-C4-O5 48°; C3-C4-N6-C7 -178°; C4-N6-C7-C8 97°; O1-C2-N18-C19 -1°; hydrogen bond N18-H···O5 1.88 Å	4.96

O=C(CC(=O)N[C@H]1CC[C@@H]2CCC[C@@H]2CCN1)Nc1cnsc1

conformer	shape	ΔE (kcal/mol)
1	O1-C2-C3-C4 -146°; C2-C3-C4-O5 -53°; C3-C4-N6-C7 176°; C4-N6-C7-C8 76°; O1-C2-N18-C19 2°; hydrogen bond N18-H···O5 1.90 Å	0.00
2	O1-C2-C3-C4 146°; C2-C3-C4-O5 53°; C3-C4-N6-C7 -180°; C4-N6-C7-C8 98°; O1-C2-N18-C19 -2°; hydrogen bond N18-H···O5 1.90 Å	4.26
3	O1-C2-C3-C4 -143°; C2-C3-C4-O5 -54°; C3-C4-N6-C7 -179°; C4-N6-C7-C8 86°; O1-C2-N18-C19 2°; hydrogen bond N18-H···O5 1.92 Å	4.36
4	O1-C2-C3-C4 145°; C2-C3-C4-O5 54°; C3-C4-N6-C7 -180°; C4-N6-C7-C8 81°; O1-C2-N18-C19 -3°; hydrogen bond N18-H···O5 1.91 Å	5.00
5	O1-C2-C3-C4 -62°; C2-C3-C4-O5 -143°; C3-C4-N6-C7 -180°; C4-N6-C7-C8 168°; O1-C2-N18-C19 1°; hydrogen bond N6-H···O1 2.05 Å	5.05